Computed proton affinities of C#CCC(=N)OCc1ccc([N+](=O)[O-])cc1 (isolated molecules, 298.15 K, ±3 kJ/mol):

{"ion_formed": "C#CCC(=[NH2+])OCc1ccc([N+](=O)[O-])cc1", "atom": "N", "proton_affinity_kj_per_mol": 922.7}
{"ion_formed": "C#CCC(=N)[OH+]Cc1ccc([N+](=O)[O-])cc1", "atom": "O", "proton_affinity_kj_per_mol": 765.6}